**Calculated geometry (gas phase, Å, at the energy minimum)**

18
C7H6N2O3
H -0.5675 -2.2902 -1.3209
H -1.3609 2.1042 0.5326
O -2.6059 -1.2209 -1.2240
C -0.3455 1.8593 0.7914
N 0.2364 2.7724 1.5003
H -3.4865 -0.9490 -1.5118
H 3.0400 -1.0095 0.5933
C 0.1906 0.5786 0.3206
C 1.3236 -1.8300 -0.4147
O 1.5292 2.5962 1.8842
C 2.0112 -0.8602 0.2947
C 0.0098 -1.5659 -0.7678
H 1.8291 1.7281 1.5295
C -1.9755 -0.0859 -0.8548
H 1.8012 -2.7600 -0.6815
N 1.4638 0.2985 0.6558
C -0.5762 -0.3528 -0.4176
O -2.5168 0.9873 -0.9093
SMILES: O=C(O)c1cccnc1/C=N\O

16
C5H9NO
H -0.1439 1.9365 1.7188
H 0.5312 -2.2554 -1.4296
C -0.9288 0.1881 1.0464
H -0.3478 -0.1165 -2.4267
H -1.7658 1.9153 1.7549
C 0.8597 -1.2912 -1.0597
H -1.8216 -0.4077 1.2424
H 2.6126 -2.0471 -0.1788
H -1.7676 1.0303 -0.8052
H -0.0655 -0.4238 1.2991
H 2.3403 -0.2177 -0.0295
C -0.8823 0.5354 -0.4135
C -0.0177 -0.1478 -1.3926
C 2.0013 -1.1809 -0.3832
O 0.3395 1.1309 -0.8697
N -0.9435 1.3515 1.9270
SMILES: C=C[C@@H]1O[C@@H]1CN

31
C13H16ClN
H -1.8138 1.1726 0.0944
H -3.3168 -0.6409 3.1630
C 0.4160 -0.2761 1.7844
C -0.2311 -0.8224 -2.7944
H 0.3394 -2.2439 -1.3008
C 2.7300 0.6636 1.9114
N -0.9820 0.8554 -4.3794
C -1.9486 -1.1566 1.6564
H -2.6817 -1.7629 1.1347
C -1.4279 1.1026 -2.0060
H 0.2059 -1.3916 -3.6049
C -1.3591 0.6095 -0.7111
H -1.9318 2.0407 -2.2017
Cl 2.5077 -1.8684 1.0570
C 1.7932 -0.2074 1.1468
H 0.0583 0.7544 1.8659
H -1.0806 1.8539 -4.4557
H -0.2234 -2.1285 0.9395
C -0.5987 -1.1029 0.9941
H 3.1159 2.0348 0.3623
C -0.8603 0.3919 -3.0663
C -2.3134 -0.5342 2.7770
C 3.2956 1.7505 1.3909
C -0.1660 -1.3061 -1.4932
H 0.5136 -0.6717 2.7977
C -0.7246 -0.6011 -0.4299
H 1.7207 0.1258 0.1137
H 3.9490 2.3801 1.9768
H -0.2709 0.5127 -5.0034
H -1.6344 0.0894 3.3415
H 2.9198 0.3769 2.9393
SMILES: C=C[C@@H](Cl)C[C@@H](C=C)c1ccc(N)cc1